# Proton affinities (calculated, isolated molecules, 298.15 K, ±0.4 kcal/mol)

## SC=COCCCl

ion formed: atom; proton affinity (kcal/mol)
[SH2+]C=COCCCl: S; 194.8
SC=C[OH+]CCCl: O; 188.8

## Nc1cocc1C1CC1

[NH3+]c1cocc1C1CC1: N; 211.5

## [SiH3]c1ccccn1 (2-silylpyridine)

[SiH3]c1cccc[nH+]1: N; 225.2